# Computed geometry (isolated molecules, Å, at the energy minimum)

51
C16H30BrNO2Si
C 1.163 3.203 -0.066
Br -2.885 -3.104 -3.645
H -1.586 4.751 1.324
H 3.390 0.726 1.373
C -1.360 4.663 -0.853
C 2.867 0.121 2.115
H -0.670 5.087 -1.579
H -2.555 -2.390 -0.816
H 2.233 -3.018 -0.276
C -0.706 -4.059 -1.228
H 1.321 3.889 -0.901
H -0.904 2.614 -1.694
C 2.863 -2.287 0.233
H -2.221 2.674 -0.501
H -0.626 0.763 -0.514
C 0.915 -2.166 2.585
H -1.820 -0.673 -2.436
C -1.276 3.123 -0.805
C -0.790 4.700 0.581
H -1.593 -1.440 1.346
C -1.116 -1.419 -2.069
H -0.030 -4.830 -0.869
C -0.490 0.140 0.369
O 0.790 -0.452 0.212
H -0.128 -0.968 -1.963
H -0.035 5.450 0.812
N -0.248 -3.609 -2.532
H 3.393 -1.714 -0.528
H -2.343 5.101 -1.007
C -1.554 -1.955 -0.713
H -0.523 2.857 2.548
Si 1.812 -1.174 1.285
C -1.597 -0.910 0.391
H 1.437 2.196 -0.383
H 2.262 0.792 2.726
H 1.642 -2.662 3.232
H 1.831 3.495 0.746
H 0.289 -2.929 2.124
O -0.668 -3.004 -0.310
H 3.617 -0.341 2.761
H -1.730 -4.456 -1.291
H -0.113 -4.372 -3.179
H -0.688 0.501 2.538
C -0.483 2.347 1.588
C -0.291 3.242 0.398
H -0.582 -2.233 -4.026
H -2.549 -0.376 0.325
C -0.982 -2.547 -3.071
H 0.287 -1.543 3.223
H 3.604 -2.820 0.830
C -0.570 1.015 1.589
SMILES: CC1(/C=C\[C@H](C[C@H]2C[C@H](Br)NCO2)O[Si](C)(C)C)CCC1

45
C15H24N4OS
H -3.702 2.851 -0.632
H -2.074 2.003 2.652
N 5.203 -4.696 0.031
C 3.885 -0.989 -0.704
H 3.624 1.044 -1.146
H 4.330 -0.843 0.282
C -3.163 -0.029 1.212
H 0.687 1.786 -1.250
C 3.739 -3.300 -0.415
C 0.614 0.748 -0.910
H -0.862 -0.451 0.176
H -2.520 3.342 1.604
C -3.975 1.870 -0.234
H 2.658 -0.937 -2.969
H 1.651 -0.520 0.478
N -4.078 2.547 2.696
C -5.146 3.060 1.880
H 6.112 -5.062 0.241
H 2.442 0.804 -3.098
C -1.572 1.521 0.032
H 3.925 -6.398 0.015
H -6.043 3.204 2.479
H 4.692 -1.122 -1.427
H 0.137 0.085 -2.950
H -2.406 -0.356 1.926
C 2.983 0.162 -1.090
H 2.094 1.178 0.655
C 0.789 -0.179 -2.118
O 3.082 -2.176 -0.682
C -2.838 2.357 1.958
S -5.632 1.988 0.485
N 5.037 -3.360 -0.170
C 4.034 -5.334 -0.100
H -1.348 2.519 -0.340
H -4.141 -0.098 1.685
H 0.557 -1.202 -1.814
C -2.889 1.394 0.749
H -4.048 1.179 -1.074
N 3.071 -4.481 -0.385
C 1.851 0.403 -0.071
C 2.276 -0.058 -2.451
H -4.364 1.683 3.137
H -3.158 -0.719 0.368
H -4.838 4.026 1.476
C -0.675 0.557 -0.183
SMILES: C[C@]1(/C=C/[C@@H]2CC[C@H](COc3nc[nH]n3)C2)CNCSC1

43
C17H24OS
H 2.175 3.612 2.047
H 3.313 2.789 1.014
H 1.320 -0.968 1.247
S -0.919 2.317 0.557
H 2.443 4.384 -0.421
H -1.098 -3.992 -3.502
H -1.518 -1.011 -0.463
C 0.154 1.531 1.841
H -2.405 -0.594 -2.568
H 1.050 3.421 -2.068
C 1.681 3.695 -0.051
O -3.032 -2.104 -3.856
H 0.419 1.827 3.958
C 0.011 1.907 -0.933
H 0.827 4.303 0.241
C -0.332 -4.510 -1.561
C -0.343 0.116 1.951
H -3.668 -2.483 -3.246
H 0.244 -3.084 2.121
C -0.562 -2.829 0.163
H 0.348 -4.745 0.465
C -0.360 -2.350 1.585
C 1.256 2.789 -1.203
C -0.137 -4.088 -0.246
H -1.200 2.236 3.379
H 1.820 0.945 0.618
H 0.267 0.848 -0.879
C 0.298 -1.002 1.607
H 0.145 3.331 3.054
C -0.137 2.283 3.137
C -1.375 -2.402 -2.087
C -1.186 -1.997 -0.771
H -0.710 2.010 -1.743
H 0.003 -5.492 -1.865
H 2.181 1.145 2.310
H -1.325 -2.289 2.092
C 2.245 2.962 1.173
C -2.018 -1.476 -3.085
C -0.945 -3.672 -2.480
H -1.372 0.036 2.293
H 2.088 2.140 -1.489
C 1.636 1.595 1.475
H -1.280 -1.137 -3.812
SMILES: C[C@]1(/C=C/Cc2cccc(CO)c2)CCCCCS1

43
C17H24OS
H -4.465 1.057 -1.056
H -4.883 3.189 0.112
H -2.377 -2.081 0.855
C -0.969 2.806 2.626
H -3.302 -1.006 -1.176
C 1.800 -0.016 0.379
H -0.874 0.524 1.207
H -1.733 -0.399 -1.640
H 1.448 0.968 0.690
H 1.662 -0.213 -1.763
H 5.090 -1.046 -0.239
C 0.232 -2.246 -2.420
H -0.792 2.049 3.388
C -1.734 -1.705 0.067
H 3.305 -1.738 -1.975
H 4.178 -3.033 -1.185
H 3.756 0.612 1.011
H -3.282 4.004 1.819
C 3.475 -2.218 -1.010
C -4.001 2.610 0.347
H -0.147 -3.264 -2.491
C -2.356 -0.632 -0.777
C -2.632 0.646 -0.015
H -0.532 -1.563 -2.793
C 4.049 -1.255 0.025
C -3.765 1.410 -0.309
C -0.510 -2.240 -0.007
S 1.967 -3.050 -0.460
H 0.147 0.165 -0.999
H 1.107 -2.160 -3.066
H 3.497 0.685 -0.716
C 3.313 0.072 0.172
C -1.751 1.109 0.956
C 1.048 -0.440 -0.887
C -1.972 2.318 1.618
H 0.176 3.658 1.309
H 1.571 -0.703 1.198
O 0.307 3.054 2.043
C -3.102 3.068 1.307
H -0.284 -3.014 0.719
H 4.065 -1.772 0.986
H -1.349 3.703 3.124
C 0.615 -1.912 -0.976
SMILES: C[C@]1(/C=C\Cc2cccc(CO)c2)CCCCCS1

33
C10H13F3N4O3
H -1.258 1.520 -0.248
H 2.649 0.125 -0.557
C 1.805 1.202 1.926
H 1.168 -1.011 1.039
C 1.081 1.070 -1.717
H -0.920 -1.108 2.174
H -1.665 0.450 1.784
H -2.864 -0.539 -1.825
H 1.178 2.024 -1.196
O 1.834 2.325 2.615
C -0.792 -1.880 -0.595
C -1.489 -0.562 1.427
C -1.252 0.596 -0.834
F -3.047 1.413 -2.113
O 0.065 -3.006 1.139
H -0.769 1.734 -2.590
C 0.769 -0.236 0.393
H 0.264 -3.931 1.296
C -0.376 0.871 -2.056
N 2.835 0.425 2.122
C 1.616 -0.059 -0.850
N -0.459 -3.033 -0.159
C -2.688 0.391 -1.289
F -3.541 0.435 -0.234
H -1.167 -1.929 -1.607
C -0.713 -0.527 0.097
N 3.584 1.127 3.031
F -0.483 -0.213 -2.942
H 1.601 -1.001 -1.400
H -2.451 -1.052 1.307
O 0.772 1.017 1.154
H 1.645 1.148 -2.646
N 3.070 2.216 3.352
SMILES: C[C@]1(/C=N\O)[C@H](Oc2nnno2)CC[C@@H](F)[C@H]1C(F)F

28
C9H14BrNO3
Br -0.089 -1.410 2.596
C -1.552 -1.443 0.219
H -1.693 2.092 0.590
H -0.700 -3.337 0.817
O 0.610 -2.576 -0.588
H 1.602 2.152 1.483
H 1.745 0.540 2.194
C 1.044 1.303 1.876
H -1.233 -3.307 -0.869
N -0.161 2.760 -0.598
C -0.728 -2.736 -0.091
C -0.530 -0.556 0.875
H 0.106 -0.996 -2.169
C -0.681 1.938 0.223
H 1.034 1.625 -1.848
H 1.891 -1.707 0.844
H -2.396 -1.709 0.854
O 1.106 0.750 -2.249
H 2.262 -1.460 -0.883
H -1.933 -0.993 -0.696
C 0.559 -0.308 -0.169
C 1.470 -1.500 -0.138
C 0.132 0.808 0.769
H 0.470 1.631 2.742
O -1.059 3.778 -0.929
C 0.133 -0.059 -1.622
H -0.556 4.317 -1.545
H -0.853 0.405 -1.688
SMILES: C[C@]1(/C=N/O)[C@@]2(Br)CCOC[C@]12CO